**Computed conformers of CCC[C@H](N)CC(=O)OC (gas phase, atoms numbered as in the SMILES, hydrogens last, ±0.1 kcal/mol)**

conformer,shape,energy above the lowest (kcal/mol)
1,C1-C2-C3-C4 -174°; C2-C3-C4-N5 -64°; C3-C4-N5-H19 174°; C3-C4-C6-C7 -174°; C4-C6-C7-O8 -3°; hydrogen bond N5-H···O8 2.28 Å,0.00
2,C1-C2-C3-C4 -172°; C2-C3-C4-N5 64°; C3-C4-N5-H19 171°; C3-C4-C6-C7 -172°; C4-C6-C7-O8 -3°,0.75
3,C1-C2-C3-C4 -61°; C2-C3-C4-N5 -57°; C3-C4-N5-H19 178°; C3-C4-C6-C7 -175°; C4-C6-C7-O8 5°,0.97
4,C1-C2-C3-C4 -179°; C2-C3-C4-N5 -64°; C3-C4-N5-H19 61°; C3-C4-C6-C7 64°; C4-C6-C7-O8 16°; hydrogen bond N5-H···O8 2.27 Å,1.10
5,C1-C2-C3-C4 -178°; C2-C3-C4-N5 -63°; C3-C4-N5-H19 62°; C3-C4-C6-C7 -67°; C4-C6-C7-O8 -27°,1.70